# Computed reaction energies (isolated molecules, 298.15 K, ±0.7 kcal/mol)

reaction: reaction enthalpy (kcal/mol) | Gibbs energy of reaction (kcal/mol)
CC(=O)CC=NCN + acetic acid, CC(=O)O -> CC(=O)CC=NCNC(C)=O + water, O: -5.2 | -3.0
CC(=O)NCN=CCC(C)=NO + water, O -> CC(=O)CC=NCNC(C)=O + hydroxylamine, NO: 10.4 | 8.8